**Calculated proton affinities (gas phase, 298.15 K, from a machine-learned potential, ±2 kJ/mol)**

**CC(=O)Oc1cccnn1**

ion formed: atom; proton affinity (kJ/mol)
CC(=O)Oc1cccn[nH+]1: N; 931.9
CC(=O)Oc1ccc[nH+]n1: N; 918.9

**CC(C)c1csc(CO)n1**

CC(C)c1csc(CO)[nH+]1: N; 945.6

**CC(=O)CC(C)=C=O**

CC(=[OH+])CC(C)=C=O: O; 839.6